# Bond dissociation enthalpies of CC(=O)Nc1cc(C(F)(F)F)n[nH]1 (calculated, isolated molecules, 298.15 K, from a machine-learned potential, ±2 kJ/mol)

bond	radicals formed	bond dissociation enthalpy (kJ/mol)
C-N	C[C]=O (acetyl radical) + [NH]c1cc(C(F)(F)F)n[nH]1	342
C-C	[CH3] (methyl radical) + O=[C]Nc1cc(C(F)(F)F)n[nH]1	384
N-H	CC(=O)[N]c1cc(C(F)(F)F)n[nH]1 + [H] (hydrogen atom)	388
C-H	[CH2]C(=O)Nc1cc(C(F)(F)F)n[nH]1 + [H] (hydrogen atom)	410
N-H	CC(=O)NC1=CC(C(F)(F)F)=N[N]1 + [H] (hydrogen atom)	415
C-C	CC(=O)Nc1c[c]n[nH]1 + F[C](F)F	476
C-N	CC([NH])=O + FC(F)(F)c1c[c][nH]n1	499
C-H	CC(=O)Nc1[c]c(C(F)(F)F)n[nH]1 + [H] (hydrogen atom)	511
C-F	CC(=O)Nc1cc([C](F)F)n[nH]1 + [F] (fluorine atom)	529